Computed tautomeric equilibria (isolated molecules, 298.15 K, ±0.017 eV):

tautomer A: tautomer B, ΔH (A to B) (eV), ΔG (A to B) (eV)
CC(=O)CCCN=[N+]=[N-]: CC(O)=CCCN=[N+]=[N-], 0.405, 0.449
CC(=O)CCCN=[N+]=[N-]: C=C(O)CCCN=[N+]=[N-], 0.526, 0.560
[N-]=[N+]=NCCC(N)=O: [N-]=[N+]=NCC=C(N)O, 0.965, 0.976
[N-]=[N+]=NCCC(N)=O: [N-]=[N+]=NCCC(=N)O, 0.542, 0.559